Computed conformers (isolated molecules, atoms numbered as in the SMILES, hydrogens last, from a machine-learned potential, ±0.004 eV):

CC(C)[C@H]1CCC[C@@H](C(C)C)N1

conformer	shape	relative energy (eV)
1	C1-C2-C4-C5 180°; C7-C8-C9-C10 -57°; C2 on C4 equatorial; C9 on C8 equatorial	0.000
2	C1-C2-C4-C5 174°; C7-C8-C9-C10 -60°; C2 on C4 equatorial; C9 on C8 equatorial	0.004
3	C1-C2-C4-C5 171°; C7-C8-C9-C10 -171°; C2 on C4 equatorial; C9 on C8 equatorial	0.012
4	C1-C2-C4-C5 174°; C7-C8-C9-C10 -51°; C2 on C4 equatorial; C9 on C8 equatorial	0.029
5	C1-C2-C4-C5 -71°; C7-C8-C9-C10 -165°; C2 on C4 equatorial; C9 on C8 equatorial	0.039

CC(C)[C@H]1CCC[C@H](C(F)(F)F)N1

conformer	shape	relative energy (eV)
1	C1-C2-C4-C5 64°; C7-C8-C9-F10 64°; C2 on C4 axial; C9 on C8 equatorial	0.000
2	C1-C2-C4-C5 176°; C7-C8-C9-F10 53°	0.134
3	C1-C2-C4-C5 -74°; C7-C8-C9-F10 51°	0.152
4	C1-C2-C4-C5 178°; C7-C8-C9-F10 65°; C2 on C4 axial; C9 on C8 equatorial	0.157
5	C1-C2-C4-C5 56°; C7-C8-C9-F10 172°	0.167

CC(C)[C@H]1CCC[C@@H](C(F)(F)F)N1

conformer	shape	relative energy (eV)
1	C1-C2-C4-C5 58°; C7-C8-C9-F10 56°; C2 on C4 equatorial; C9 on C8 equatorial	0.000
2	C1-C2-C4-C5 173°; C7-C8-C9-F10 56°; C2 on C4 equatorial; C9 on C8 equatorial	0.004
3	C1-C2-C4-C5 53°; C7-C8-C9-F10 -172°; C2 on C4 equatorial; C9 on C8 equatorial	0.042
4	C1-C2-C4-C5 -70°; C7-C8-C9-F10 67°; C2 on C4 equatorial; C9 on C8 equatorial	0.047
5	C1-C2-C4-C5 60°; C7-C8-C9-F10 175°	0.234

CC(C)[C@H]1CCC[C@H](C(N)=O)N1

conformer	shape	relative energy (eV)
1	C1-C2-C4-C5 70°; C7-C8-C9-N10 38°; C8-C9-N10-H28 172°; C2 on C4 equatorial; C9 on C8 axial	0.000
2	C1-C2-C4-C5 55°; C7-C8-C9-N10 -140°; C8-C9-N10-H28 -1°	0.045
3	C1-C2-C4-C5 163°; C7-C8-C9-N10 -141°; C8-C9-N10-H28 0°	0.064
4	C1-C2-C4-C5 51°; C7-C8-C9-N10 -148°; C8-C9-N10-H28 2°	0.105
5	C1-C2-C4-C5 -51°; C7-C8-C9-N10 -105°; C8-C9-N10-H28 -2°	0.116